**Proton affinities (computed, gas phase, 298.15 K, ±1.8 kJ/mol)**

CS(=O)CS(=O)(=O)O

ion formed: atom, proton affinity (kJ/mol)
- CS(=[OH+])CS(=O)(=O)O: O, 825

C=CC(=O)C=O

- C=CC(=[OH+])C=O: O, 789
- C=CC(=O)C=[OH+]: O, 753

NNc1nnn[nH]1

- NNc1[nH]nn[nH+]1: N, 902
- NNc1n[nH+]n[nH]1: N, 897
- NNc1nn[nH+][nH]1: N, 847
- [NH3+]Nc1nnn[nH]1: N, 818
- N[NH2+]c1nnn[nH]1: N, 764

CCOc1nccnn1

- CCOc1nccn[nH+]1: N, 913
- CCOc1ncc[nH+]n1: N, 886
- CCOc1nncc[nH+]1: N, 867
- CC[OH+]c1nccnn1: O, 759

C#CC(=O)CC=C

- C#CC(=[OH+])CC=C: O, 822

Cc1ccc(CS)cc1

- Cc1ccc(C[SH2+])cc1: S, 814

N#CC1=CC1

- [NH+]#CC1=CC1: N, 784